Reaction enthalpies from bond strengths (computed, isolated molecules, 298.15 K, bond dissociation enthalpies in kJ/mol, machine-learned potential, ±2 kJ/mol):

FC(F)(F)C1CCC(S)C1 + S (hydrogen sulfide) -> SC1CCC(S)C1 + FC(F)F (fluoroform); broken C-C in FC(F)(F)C1CCC(S)C1 413.1, S-H in S (hydrogen sulfide) 380.5; formed C-S in SC1CCC(S)C1 298.9, C-H in FC(F)F (fluoroform) 446.1; ΔH 793.6 - 745.0 = 48.6 kJ/mol

C=C(C)C(C)F + F (hydrogen fluoride) -> C=C(C)C(F)F + C (methane); broken C-C in C=C(C)C(C)F 327.8, F-H in F (hydrogen fluoride) 570.3; formed C-F in C=C(C)C(F)F 448.5, C-H in C (methane) 438.0; ΔH 898.1 - 886.5 = 11.6 kJ/mol

NCCNC(=O)OCF + O (water) -> NCCNO + O=COCF; broken N-C in NCCNC(=O)OCF 433.7, O-H in O (water) 496.4; formed N-O in NCCNO 261.9, C-H in O=COCF 413.4; ΔH 930.1 - 675.3 = 254.8 kJ/mol

COc1cccc(C(=O)CN)c1 + C (methane) -> CCN (ethylamine) + COc1cccc(C=O)c1; broken C-C in COc1cccc(C(=O)CN)c1 324.9, C-H in C (methane) 438.0; formed C-C in CCN (ethylamine) 345.1, C-H in COc1cccc(C=O)c1 381.8; ΔH 762.9 - 726.9 = 36.0 kJ/mol